Relaxed molecules: calculated positions (Å); atoms in the order of the SMILES, hydrogens last

N/C=C/C(=O)O:

Angles: N1–C2–C3 127°, C2–C3–C4 119°, C3–C4–O5 126°, C3–C4–O6 112°, O5–C4–O6 122°

C2=C3 E: N1 and C4 on opposite sides

atom x y z
N1 -0.75 1.01 -1.83
C2 -0.03 0.25 -0.95
C3 -0.25 0.13 0.37
C4 0.66 -0.68 1.16
O5 1.63 -1.28 0.75
O6 0.30 -0.71 2.46
H7 -1.64 1.36 -1.54
H8 -0.65 0.83 -2.81
H9 0.83 -0.27 -1.38
H10 -1.08 0.62 0.87
H11 0.96 -1.26 2.90

NCO/C=C/CF:

Angles: N1–C2–O3 111°, C2–O3–C4 116°, O3–C4–C5 128°, C4–C5–C6 119°, C5–C6–F7 110°

C4=C5 E: O3 and C6 on opposite sides

atom x y z
N1 1.53 -1.29 2.31
C2 0.75 -0.94 1.17
O3 0.69 0.49 1.01
C4 -0.02 0.93 -0.05
C5 -0.69 0.20 -0.96
C6 -1.42 0.89 -2.05
F7 -0.81 0.64 -3.28
H8 1.13 -0.90 3.15
H9 2.48 -0.96 2.22
H10 1.20 -1.37 0.27
H11 -0.26 -1.32 1.29
H12 0.00 2.01 -0.10
H13 -0.71 -0.87 -0.93
H14 -1.42 1.97 -1.90
H15 -2.44 0.53 -2.14

COCOCOC(C)=O:

Angles: C1–O2–C3 113°, O2–C3–O4 112°, C3–O4–C5 113°, O4–C5–O6 108°, C5–O6–C7 115°, O6–C7–C8 112°, O6–C7–O9 123°, C8–C7–O9 126°

atom x y z
C1 -2.95 -0.12 -1.62
O2 -1.83 -0.86 -1.16
C3 -0.62 -0.34 -1.59
O4 -0.33 0.91 -1.00
C5 -0.07 0.83 0.36
O6 1.24 0.25 0.52
C7 1.65 0.14 1.79
C8 3.01 -0.47 1.88
O9 0.98 0.51 2.73
H10 -2.96 -0.09 -2.71
H11 -3.84 -0.63 -1.26
H12 -2.93 0.90 -1.24
H13 -0.63 -0.14 -2.66
H14 0.14 -1.07 -1.34
H15 -0.07 1.84 0.76
H16 -0.79 0.20 0.88
H17 3.72 0.14 1.33
H18 2.99 -1.46 1.42
H19 3.30 -0.55 2.92

CCNC(=S)Nc1ccncc1:

Angles: C1–C2–N3 113°, C2–N3–C4 123°, N3–C4–S5 125°, N3–C4–N6 116°, S5–C4–N6 119°, C4–N6–C7 130°, N6–C7–C8 119°, N6–C7–C12 124°, C8–C7–C12 117°, C7–C8–C9 119°, C8–C9–N10 124°, C9–N10–C11 116°, N10–C11–C12 124°, C7–C12–C11 119°

atom x y z
C1 -3.36 0.47 -1.11
C2 -2.43 -0.73 -1.14
N3 -1.08 -0.40 -0.71
C4 -0.16 0.15 -1.53
S5 -0.39 0.44 -3.15
N6 1.04 0.49 -0.95
C7 1.55 0.19 0.31
C8 2.44 1.09 0.91
C9 2.99 0.78 2.14
N10 2.72 -0.33 2.82
C11 1.88 -1.19 2.24
C12 1.28 -0.99 1.00
H13 -3.43 0.88 -0.10
H14 -2.99 1.25 -1.78
H15 -4.36 0.18 -1.43
H16 -2.79 -1.52 -0.48
H17 -2.36 -1.13 -2.15
H18 -0.91 -0.35 0.28
H19 1.61 1.06 -1.56
H20 2.69 2.02 0.42
H21 3.68 1.47 2.61
H22 1.68 -2.11 2.78
H23 0.66 -1.76 0.57

NC/C=C/P(=O)(O)O:

Angles: N1–C2–C3 118°, C2–C3–C4 125°, C3–C4–P5 119°, C4–P5–O6 116°, C4–P5–O7 106°, C4–P5–O8 101°, O6–P5–O7 113°, O6–P5–O8 118°, O7–P5–O8 102°

C3=C4 E: C2 and P5 on opposite sides

atom x y z
N1 2.11 -1.15 -1.44
C2 2.09 -0.78 -0.03
C3 0.82 -0.20 0.53
C4 -0.30 0.03 -0.17
P5 -1.70 0.72 0.65
O6 -1.56 0.96 2.08
O7 -2.08 2.04 -0.16
O8 -2.84 -0.28 0.18
H9 1.91 -0.34 -2.02
H10 1.39 -1.83 -1.64
H11 2.34 -1.67 0.55
H12 2.90 -0.07 0.15
H13 0.83 0.04 1.59
H14 -0.36 -0.20 -1.22
H15 -1.86 2.82 0.36
H16 -3.69 -0.09 0.59

C[Si](C)(C)[C@H]1C=C1B(O)O:

Angles: C1–Si2–C3 110°, C1–Si2–C4 109°, C1–Si2–C5 110°, C3–Si2–C4 110°, C3–Si2–C5 109°, C4–Si2–C5 109°, Si2–C5–C6 121°, Si2–C5–C7 120°, C6–C5–C7 50°, C5–C6–C7 67°, C5–C7–C6 63°, C5–C7–B8 143°, C6–C7–B8 154°, C7–B8–O9 121°, C7–B8–O10 123°, O9–B8–O10 116°

atom x y z
C1 0.79 2.70 0.49
Si2 0.33 1.03 -0.21
C3 -1.40 1.07 -0.91
C4 1.55 0.57 -1.56
C5 0.40 -0.26 1.14
C6 -0.84 -0.67 1.90
C7 -0.46 -1.55 1.03
B8 -0.58 -2.90 0.28
O9 0.35 -3.28 -0.63
O10 -1.61 -3.77 0.49
H11 0.09 3.01 1.26
H12 1.79 2.68 0.93
H13 0.79 3.47 -0.29
H14 -2.13 1.33 -0.15
H15 -1.47 1.81 -1.71
H16 -1.68 0.10 -1.33
H17 2.56 0.46 -1.15
H18 1.60 1.34 -2.33
H19 1.28 -0.37 -2.04
H20 1.34 -0.36 1.68
H21 -1.52 -0.37 2.67
H22 1.04 -2.62 -0.72
H23 -2.23 -3.44 1.14